# Computed geometry and vibrations (isolated molecules, Å, at the energy minimum)

## O=C(CCCO)[C@@H](O)C1CCC1, C9H16O3

28
C9H16O3
H 3.62 -0.46 -0.28
C 1.50 -0.22 -0.21
H -1.97 3.64 0.23
C -1.09 -0.42 -0.19
H 3.69 -2.90 -0.39
C 2.75 -2.38 -0.59
H -1.68 -1.61 1.17
H -3.23 3.00 1.30
O -2.12 -1.06 0.51
C 2.76 -1.02 0.08
H -3.43 0.96 -0.13
H -2.87 2.01 -1.46
C 0.26 -0.81 0.39
C -2.40 2.73 0.65
H 1.93 -2.99 -0.19
H 1.59 0.79 0.20
H 1.35 -0.10 -1.29
H 2.87 -1.16 1.15
H -0.52 1.57 -0.81
H -1.72 1.13 1.97
C -2.67 1.67 -0.45
C -1.26 1.10 -0.16
H 2.56 -3.03 -2.43
H -1.09 -0.74 -1.24
O 0.29 -1.58 1.34
C -1.31 1.80 1.22
H -0.39 2.26 1.59
O 2.58 -2.17 -1.99

Vibrational wavenumbers, cm⁻¹: 28, 37, 62, 79, 112, 143, 176, 207, 256, 268, 287, 342, 366, 405, 469, 492, 523, 582, 672, 700, 759, 785, 838, 849, 895, 910, 940, 952, 968, 972, 1026, 1040, 1062, 1078, 1106, 1128, 1148, 1177, 1200, 1215, 1236, 1254, 1259, 1264, 1268, 1277, 1280, 1297, 1324, 1352, 1374, 1390, 1407, 1441, 1453, 1461, 1478, 1481, 1491, 1518, 1536, 1755, 2985, 3024, 3037, 3057, 3061, 3062, 3067, 3072, 3075, 3097, 3116, 3116, 3128, 3142, 3702, 3862
Zero-point energy: 6.661 eV
Entropy at 298.15 K (vibrations below 60 cm^-1 counted as 60): 476.9 J/(mol K)
Rotational constants (GHz): 1.879, 0.442, 0.427

## C#CC[C@@H]1C[C@@H]1/C=C\c1ccc([N+](=O)[O-])cc1, C14H13NO2

30
C14H13NO2
C 0.41 -0.93 1.08
H 1.16 -1.80 2.90
C 0.47 3.47 -0.20
H 2.22 2.28 -1.93
C -1.72 -2.67 1.38
C -0.71 -2.68 2.33
N -2.85 -3.59 1.54
H -2.49 -1.87 -0.44
H 2.48 1.76 0.43
H -0.84 2.52 -1.70
C 1.54 1.24 0.48
C 0.18 2.52 -1.32
H -0.56 -0.33 -0.74
H 1.47 3.88 -0.15
H -0.77 -3.36 3.17
C -0.62 -0.96 0.14
C 1.23 2.22 -2.37
C 1.04 0.89 -2.94
C 1.56 -0.02 0.95
C -1.69 -1.83 0.28
H -0.58 1.69 0.57
H 2.51 -0.42 1.29
C 0.85 -0.22 -3.39
H 0.70 -1.19 -3.80
O -2.84 -4.34 2.51
H 1.18 2.96 -3.16
H -0.31 4.14 0.13
C 0.36 -1.81 2.17
O -3.74 -3.55 0.70
C 0.34 2.00 0.09

Vibrational wavenumbers, cm⁻¹: 25, 35, 47, 53, 76, 102, 137, 158, 216, 258, 269, 308, 334, 340, 385, 400, 420, 451, 523, 527, 586, 594, 635, 646, 656, 690, 711, 738, 778, 788, 820, 846, 854, 868, 877, 890, 930, 962, 987, 991, 1001, 1006, 1029, 1034, 1068, 1122, 1132, 1134, 1140, 1160, 1201, 1218, 1233, 1261, 1271, 1321, 1332, 1344, 1356, 1384, 1424, 1433, 1464, 1478, 1501, 1535, 1579, 1645, 1646, 1687, 2174, 3049, 3089, 3136, 3146, 3161, 3168, 3174, 3188, 3205, 3232, 3233, 3234, 3460
Zero-point energy: 6.428 eV
Entropy at 298.15 K (vibrations below 60 cm^-1 counted as 60): 527.0 J/(mol K)
Rotational constants (GHz): 0.932, 0.225, 0.207